Computed reaction energies (gas phase, 298.15 K, machine-learned potential, ±0.03 eV):

reaction	heat of reaction (eV)
COS(=O)(=O)c1cccc(CO)c1 = COS(=O)(=O)c1cccc(C=O)c1 + [H][H]	0.637
COS(=O)(=O)c1cccc(CO)c1 + C = CO + COS(=O)(=O)c1cccc(C)c1	0.170
COS(=O)(=O)c1cccc(CO)c1 + ClCl = COS(=O)(=O)c1cc(CO)ccc1Cl + Cl	-1.093
COS(=O)(=O)c1cccc(CO)c1 + ClCl = O=S(=O)(OCCl)c1cccc(CO)c1 + Cl	-1.117
COC(=O)C1CC(C#N)CCC1=O + CO = COC(=O)C1CC(C#N)CCC1(O)OC	-0.616
COC(=O)C1CC(C#N)CCC1=O + O = COC(=O)C1CC(C#N)CCC1(O)O	-0.497
COC(=O)C1CC(C#N)CCC1=O + [H][H] = COC(=O)C1CC(C#N)CCC1O	-0.859
COC(=O)C1CC(C#N)CCC1=O + C = CC1CC(C#N)CCC1=O + COC=O	0.295
OC=CC=NS + BrBr = OC(Br)C(Br)C=NS	-0.759
OC=CC=NS + O = OC(O)CC=NS	-0.266
OC=CC=NS + [H][H] = OCCC=NS	-0.739
OC=CC=NS + Br = OCC(Br)C=NS	-0.178
CCC=NCS(C)(=O)=O + [H][H] = CCCNCS(C)(=O)=O	-0.872
CCC=NCS(C)(=O)=O + C = C=NCS(C)(=O)=O + CCC	0.414
CCC=NCS(C)(=O)=O + ClCl = CC(Cl)C=NCS(C)(=O)=O + Cl	-1.262
CCC=NCS(C)(=O)=O + ClCl = CCC=NCS(=O)(=O)CCl + Cl	-0.982